# Calculated enthalpies of homolysis (gas phase, 298.15 K, machine-learned potential, ±0.5 kcal/mol)

## CC1CC(C(N)=O)CCC1=O

bond: radicals formed | enthalpy of homolysis (kcal/mol)
C-C: methyl radical, [CH3] + NC(=O)C1C[CH]C(=O)CC1 | 83.5
C-C: CC1C[CH]CCC1=O + N[C]=O | 85.8
C-H: C[C]1CC(C(N)=O)CCC1=O + hydrogen atom, [H] | 87.2
C-H: CC1CC(C(N)=O)C[CH]C1=O + hydrogen atom, [H] | 91.3
C-H: CC1C[C](C(N)=O)CCC1=O + hydrogen atom, [H] | 92.7
C-N: CC1CC([C]=O)CCC1=O + amino radical, [NH2] | 98.2
C-H: CC1[CH]C(C(N)=O)CCC1=O + hydrogen atom, [H] | 98.8
C-H: CC1CC(C(N)=O)[CH]CC1=O + hydrogen atom, [H] | 98.9
C-H: [CH2]C1CC(C(N)=O)CCC1=O + hydrogen atom, [H] | 102.2
N-H: CC1CC(C([NH])=O)CCC1=O + hydrogen atom, [H] | 111.9

## C#Cc1cc(C(C)(C)C)no1

C-C: C#Cc1cc([C](C)C)no1 + methyl radical, [CH3] | 78.0
C-H: C#Cc1cc(C([CH2])(C)C)no1 + hydrogen atom, [H] | 102.8
C-C: C#Cc1c[c]no1 + tert-butyl radical, C[C](C)C | 106.7
C-H: C#Cc1[c]c(C(C)(C)C)no1 + hydrogen atom, [H] | 121.1
C-H: [C]#Cc1cc(C(C)(C)C)no1 + hydrogen atom, [H] | 130.9
C-C: [C]#C + CC(C)(C)c1c[c]on1 | 143.8